Calculated geometry (isolated molecules, Å, at the energy minimum):

23
C11H6F3N3
C -0.9193 0.0301 -0.0674
F 3.8292 -1.8923 1.0553
C -3.5816 -0.4689 0.5903
H -0.4293 -1.3796 1.5366
H -4.1314 0.8813 -0.9880
C 1.6597 0.3378 -0.4771
N -0.2177 1.3496 -1.6720
H -2.7639 -1.7881 2.0944
C -2.5216 -1.1026 1.2952
C 2.1646 -0.3536 0.5596
C 2.4817 0.9818 -1.4703
C -1.2058 -0.8702 0.9862
F 4.4224 -0.1892 -0.1232
F 3.9714 0.0501 1.9693
C 0.2369 0.5272 -0.6921
N 2.9962 1.5665 -2.3268
H -4.6006 -0.6861 0.8767
H 1.5014 -0.7810 1.2942
H 0.3591 1.8691 -2.3163
C -3.3359 0.3991 -0.4397
N -1.5373 1.4576 -1.7587
C -1.9876 0.6493 -0.7754
C 3.6095 -0.5880 0.8491

Structure: N#C/C(=C\C(F)(F)F)c1[nH]nc2ccccc12

34
C11H15BN4O3
C -0.7292 -0.1728 -1.0338
H -1.5429 1.8334 0.5761
H -3.2316 -1.1072 1.0588
C 1.6415 -2.1962 0.4151
N 0.2889 -3.1588 3.5334
H -2.0442 -2.9747 0.3563
N 3.1925 -4.1286 -0.3511
H 1.0664 2.4156 0.9669
N 1.0840 -3.4410 2.4497
C 0.6170 0.0619 -0.2792
C 1.4357 1.2622 -0.7926
H 1.9739 -1.2462 -1.3827
H 1.8581 3.3065 -0.3126
C 1.0671 2.5806 -0.1147
H -2.4475 0.8694 -1.7599
H -0.9490 1.5116 -2.3744
H -2.3709 2.8368 -0.5846
C 1.0002 -2.3717 1.7111
O -2.6999 -0.5144 0.5257
H 1.3448 1.3398 -1.8796
H -0.4447 4.0746 0.0803
O -1.4409 -2.4461 -0.1693
C -1.4275 1.1262 -1.4706
B -1.6837 -1.0990 -0.1725
C -0.2659 3.1884 -0.5321
C -1.4644 2.2499 -0.4304
H 2.4904 1.0656 -0.5844
C 2.4938 -3.2798 0.0100
N -0.2270 -2.0267 3.4661
O 0.2260 -1.4363 2.2428
H -0.4839 -0.7341 -1.9433
H -0.1911 3.5378 -1.5662
H 0.4108 0.2399 0.7748
C 1.4532 -1.1665 -0.4333

Structure: N#C/C(=C/[C@H]1CCCCC[C@@H]1B(O)O)c1nnno1

34
C11H15BN4O3
C -2.1473 -2.6355 -0.0760
H -2.1773 -0.0388 -0.0409
H -0.2392 -3.5876 -0.3486
B 2.1328 -0.5287 -0.3974
H -0.4745 1.4211 -0.9619
N 1.0519 5.6452 -0.8366
C -0.0372 1.3337 0.0275
O 2.9702 0.0234 0.5294
H -2.8830 -1.8196 1.7553
C 0.6725 -1.0600 -0.0658
H 0.8308 -1.8730 0.6552
C 1.2059 2.3732 1.8199
C 0.6583 3.6798 -0.1943
H 3.4998 -0.2906 -1.7400
C -0.8906 -2.9009 -0.8977
H 2.6228 0.1143 1.4176
C -1.9573 -1.7857 1.1795
H -2.0317 0.3226 1.6602
H -0.7043 -0.9195 -1.7475
N 1.7156 2.2422 2.8512
O 0.0999 3.7924 -1.3889
N 1.2519 4.7649 0.2036
H 0.6658 -1.9559 -2.0220
H -1.1836 -3.4235 -1.8105
H -2.8880 -2.1364 -0.7083
C -0.0658 -1.6687 -1.2686
C 0.5719 2.4224 0.5341
H -2.5840 -3.5952 0.2066
H 0.2830 0.0992 1.7064
C -0.1480 0.0097 0.7064
O 2.6034 -0.6284 -1.6701
N 0.4009 5.1406 -1.7700
H -1.1837 -2.2151 1.8222
C -1.6420 -0.3216 0.8700

Structure: N#C/C(=C\[C@H]1CCCCC[C@H]1B(O)O)c1nnno1